Enthalpies of isomers, computed (gas phase, 298.15 K)

C11H13NO2 (±0.01 eV):

isomer	relative enthalpy (eV)
CC(=O)N[C@H]1C[C@H]1Oc1ccccc1	0.000
CC(=O)N[C@H]1C[C@@H]1Oc1ccccc1	0.012

C7H10F3NO (±0.01 eV):

isomer	relative enthalpy (eV)
C=C(/C=C/OC(F)(F)F)N(C)C	0.000
C=C(/C=C\OC(F)(F)F)N(C)C	0.054

C7H8F3N (±0.009 eV):

isomer	relative enthalpy (eV)
C#CCN(C)/C=C/C(F)(F)F	0.000
C#CCN(C)/C=C\C(F)(F)F	0.232

C8H11N3O2S (±0.03 eV):

isomer	relative enthalpy (eV)
CN[C@H]1C[C@@H](C(=O)OC)c2nnsc21	0.000
NCc1cnc(/C=N/O)cc1SCO	0.708

C6H12N5O2P (±0.03 eV):

isomer	relative enthalpy (eV)
CC[P@]([C@H](C)C(=O)O)n1nnc(N)n1	0.000
CP(C)CC(=O)CN(O)c1nn[nH]n1	2.730

C9H15BF2O3 (±0.011 eV):

isomer	relative enthalpy (eV)
OB(O)C(F)(F)[C@]12CCC[C@H]1CC[C@@H]2O	0.000
OB(O)C(F)(F)[C@]12CCC[C@H]1CC[C@H]2O	0.032
OB(O)C(F)(F)[C@]12CCC[C@@H]1CC[C@H]2O	0.739

C9H12O (±0.009 eV):

isomer	relative enthalpy (eV)
C#C[C@H]1C[C@H](C)CCC1=O	0.000
C#C[C@H]1C[C@@H](C)CCC1=O	0.042

C17H18O5S (±0.014 eV):

isomer	relative enthalpy (eV)
C#Cc1csc(C(=O)O)c1OC(=O)[C@H]1CO[C@@H]2CCCC[C@H]2C1	0.000
C#Cc1csc(C(=O)O)c1OC(=O)[C@H]1CO[C@H]2CCCC[C@H]2C1	0.185
C#Cc1csc(C(=O)O)c1OC(=O)[C@H]1CO[C@H]2CCCC[C@@H]2C1	0.271
C#Cc1csc(C(=O)O)c1OC(=O)[C@H]1CO[C@@H]2CCCC[C@@H]2C1	0.289